## Computed bond lengths and angles of O=C(NC1CCCCC1)C1CCCCCC1 (gas phase, atoms numbered as in the SMILES, hydrogens last)

| bond | length (Å) |
| --- | --- |
| O1=C2 | 1.222 |
| C2-N3 | 1.358 |
| N3-C4 | 1.452 |
| C4-C5 | 1.521 |
| C5-C6 | 1.526 |
| C6-C7 | 1.525 |
| C7-C8 | 1.525 |
| C8-C9 | 1.525 |
| C2-C10 | 1.517 |
| C10-C11 | 1.534 |
| C11-C12 | 1.529 |
| C12-C13 | 1.531 |
| C13-C14 | 1.529 |
| C14-C15 | 1.528 |
| C15-C16 | 1.524 |
| C9-C4 | 1.526 |
| C16-C10 | 1.536 |

| angle | value (degrees) |
| --- | --- |
| O1-C2-N3 | 122.1 |
| O1-C2-C10 | 121.9 |
| N3-C2-C10 | 116.0 |
| C2-N3-C4 | 121.9 |
| N3-C4-C5 | 109.8 |
| N3-C4-C9 | 111.8 |
| C5-C4-C9 | 111.1 |
| C4-C5-C6 | 111.0 |
| C5-C6-C7 | 111.4 |
| C6-C7-C8 | 110.9 |
| C7-C8-C9 | 111.0 |
| C8-C9-C4 | 110.8 |
| C2-C10-C11 | 109.1 |
| C2-C10-C16 | 106.9 |